Geometry (calculated, isolated molecules, Å, at the energy minimum)

C=C(C)C[SiH2]B(O)O, C4H11BO2Si:

Rotational constants (GHz): 2.464, 1.060, 0.871

19
C=C(C)C[SiH2]B(O)O
H 0.52 3.07 2.72
B 0.22 1.83 1.27
H 1.30 -2.63 -0.27
H -0.72 -0.17 -2.26
H -0.52 2.71 -1.42
C -0.80 -0.01 -1.18
H -0.64 -2.64 1.09
O 0.03 0.81 2.16
C 1.02 -1.76 -0.87
C -1.01 -1.78 0.56
H -1.99 -1.40 0.84
H 0.98 -2.06 -1.91
H -0.16 -0.03 1.74
H -1.86 0.17 -0.96
Si 0.14 1.58 -0.74
H 1.80 -1.01 -0.79
H 1.52 1.48 -1.29
O 0.49 3.07 1.76
C -0.32 -1.22 -0.44

C=C(C)C[SiH2]C, C5H12Si:

Rotational constants (GHz): 4.113, 1.747, 1.527

18
C=C(C)C[SiH2]C
C 0.68 -1.63 1.56
H 2.97 -0.49 0.53
H -0.60 -0.48 -2.10
H -0.68 1.22 -2.53
H 0.75 -1.08 2.50
H 1.13 -2.61 1.72
H -0.37 -1.77 1.33
H 1.27 1.48 -0.89
C 0.73 0.96 -0.09
H 0.87 1.55 0.82
C -0.73 0.86 -0.42
H -1.43 1.34 1.51
C -1.68 1.06 0.50
H 1.49 -1.51 -1.06
H -2.14 0.39 -1.98
Si 1.54 -0.71 0.19
C -1.07 0.47 -1.83
H -2.73 0.95 0.25